**Conformers (computed, isolated molecules, atoms numbered as in the SMILES, hydrogens last, from a machine-learned potential, ±0.004 eV)**

**Cc1cc(/C(N)=C(/C(F)F)N2CCCCCNC2)cs1**

conformer,shape,energy above the lowest (eV)
1,C3-C4-C5-N6 -148°; C4-C5-N6-H25 40°; C5-C7-C8-F9 -74°; C5-C7-N11-C12 68°,0.000
2,C3-C4-C5-N6 77°; C4-C5-N6-H25 -9°; C5-C7-C8-F9 170°; C5-C7-N11-C12 118°,0.000
3,C3-C4-C5-N6 -143°; C4-C5-N6-H25 37°; C5-C7-C8-F9 -30°; C5-C7-N11-C12 -116°,0.038
4,C3-C4-C5-N6 -148°; C4-C5-N6-H25 38°; C5-C7-C8-F9 -71°; C5-C7-N11-C12 -123°,0.042
5,C3-C4-C5-N6 -138°; C4-C5-N6-H25 38°; C5-C7-C8-F9 -71°; C5-C7-N11-C12 -137°,0.044

**COC(=O)c1n[nH]cc1N(C)[C@@H]1CC[C@@H]([Si](C)(C)C)CC1**

conformer,shape,energy above the lowest (eV)
1,C1-O2-C3-O4 0°; O2-C3-C5-N6 -5°; C8-C9-N10-C11 132°; C9-N10-C12-C13 63°; C14-C15-Si16-C17 57°; N10 on C12 equatorial; Si16 on C15 equatorial,0.000
2,C1-O2-C3-O4 -1°; O2-C3-C5-N6 -3°; C8-C9-N10-C11 -113°; C9-N10-C12-C13 -52°; C14-C15-Si16-C17 54°,0.195
3,C1-O2-C3-O4 -1°; O2-C3-C5-N6 -9°; C8-C9-N10-C11 -110°; C9-N10-C12-C13 -52°; C14-C15-Si16-C17 54°,0.196
4,C1-O2-C3-O4 0°; O2-C3-C5-N6 -3°; C8-C9-N10-C11 -110°; C9-N10-C12-C13 -178°; C14-C15-Si16-C17 -172°,0.198
5,C1-O2-C3-O4 0°; O2-C3-C5-N6 -161°; C8-C9-N10-C11 12°; C9-N10-C12-C13 -153°; C14-C15-Si16-C17 72°,0.241

**CN[C@H](COC(=O)n1ncc(O)c1P(C)C)C(=O)c1nnsn1**

conformer,shape,energy above the lowest (eV)
1,C1-N2-C3-C4 -172°; N2-C3-C4-O5 167°; C3-C4-O5-C6 85°; C4-O5-C6-O7 -2°; O5-C6-N8-N9 -11°; hydrogen bond N2-H···N20 2.27 Å,0.000
2,C1-N2-C3-C4 -170°; N2-C3-C4-O5 -61°; C3-C4-O5-C6 -92°; C4-O5-C6-O7 2°; O5-C6-N8-N9 9°,0.199
3,C1-N2-C3-C4 -69°; N2-C3-C4-O5 -79°; C3-C4-O5-C6 87°; C4-O5-C6-O7 7°; O5-C6-N8-N9 -10°; hydrogen bond N2-H···N23 2.25 Å,0.219
4,C1-N2-C3-C4 -55°; N2-C3-C4-O5 -171°; C3-C4-O5-C6 -173°; C4-O5-C6-O7 2°; O5-C6-N8-N9 -4°,0.240
5,C1-N2-C3-C4 -176°; N2-C3-C4-O5 -179°; C3-C4-O5-C6 -83°; C4-O5-C6-O7 -8°; O5-C6-N8-N9 2°,0.256

**C#Cc1cc(SC)oc1C**

conformer,shape,energy above the lowest (eV)
1,C4-C5-S6-C7 114°,0.000
2,C4-C5-S6-C7 179°,0.142

**O=C(/C=C/CO)CO**

conformer,shape,energy above the lowest (eV)
1,O1-C2-C3-C4 0°; C3-C4-C5-O6 0°; C4-C5-O6-H13 -179°; O1-C2-C7-O8 0°; C2-C7-O8-H16 0°; hydrogen bond O8-H···O1 2.01 Å,0.000
2,O1-C2-C3-C4 -4°; C3-C4-C5-O6 -5°; C4-C5-O6-H13 -69°; O1-C2-C7-O8 0°; C2-C7-O8-H16 0°; hydrogen bond O8-H···O1 2.02 Å,0.008
3,O1-C2-C3-C4 -179°; C3-C4-C5-O6 -3°; C4-C5-O6-H13 -68°; O1-C2-C7-O8 1°; C2-C7-O8-H16 -1°; hydrogen bond O8-H···O1 1.99 Å,0.029
4,O1-C2-C3-C4 180°; C3-C4-C5-O6 0°; C4-C5-O6-H13 -179°; O1-C2-C7-O8 1°; C2-C7-O8-H16 -1°; hydrogen bond O8-H···O1 1.98 Å,0.035
5,O1-C2-C3-C4 0°; C3-C4-C5-O6 -126°; C4-C5-O6-H13 60°; O1-C2-C7-O8 0°; C2-C7-O8-H16 0°; hydrogen bond O8-H···O1 2.02 Å,0.049

**C/N=N/Cc1ccc(C)cc1**

conformer,shape,energy above the lowest (eV)
1,N2-N3-C4-C5 -113°; N3-C4-C5-C6 -89°,0.000
2,N2-N3-C4-C5 -114°; N3-C4-C5-C6 95°,0.000
3,N2-N3-C4-C5 119°; N3-C4-C5-C6 69°,0.003